# Conformers, computed (isolated molecules, atoms numbered as in the SMILES, hydrogens last, ±0.004 eV)

## CS[C@@H](C[P@](C)[C@H]1C[C@@H](C)C1)NCO

conformer: shape, relative energy (eV)
1: C1-S2-C3-C4 175°; S2-C3-C4-P5 -75°; C3-C4-P5-C6 -76°; C4-P5-C7-C8 56°; S2-C3-N12-C13 -58°, 0.000
2: C1-S2-C3-C4 -55°; S2-C3-C4-P5 -45°; C3-C4-P5-C6 -59°; C4-P5-C7-C8 60°; S2-C3-N12-C13 71°, 0.037
3: C1-S2-C3-C4 79°; S2-C3-C4-P5 -177°; C3-C4-P5-C6 175°; C4-P5-C7-C8 50°; S2-C3-N12-C13 82°, 0.082
4: C1-S2-C3-C4 103°; S2-C3-C4-P5 -68°; C3-C4-P5-C6 -84°; C4-P5-C7-C8 -69°; S2-C3-N12-C13 66°, 0.083
5: C1-S2-C3-C4 173°; S2-C3-C4-P5 -170°; C3-C4-P5-C6 -171°; C4-P5-C7-C8 54°; S2-C3-N12-C13 -55°, 0.099

## C=C(C)NC(=O)NCCO

1: C1-C2-N4-C5 29°; C2-N4-C5-O6 -175°; N4-C5-N7-C8 167°; C5-N7-C8-C9 72°; N7-C8-C9-O10 -86°; hydrogen bond O10-H···O6 1.85 Å, 0.000
2: C1-C2-N4-C5 5°; C2-N4-C5-O6 -5°; N4-C5-N7-C8 168°; C5-N7-C8-C9 77°; N7-C8-C9-O10 -82°; hydrogen bond O10-H···O6 1.86 Å, 0.049
3: C1-C2-N4-C5 23°; C2-N4-C5-O6 -173°; N4-C5-N7-C8 169°; C5-N7-C8-C9 162°; N7-C8-C9-O10 59°, 0.062
4: C1-C2-N4-C5 24°; C2-N4-C5-O6 -171°; N4-C5-N7-C8 174°; C5-N7-C8-C9 -76°; N7-C8-C9-O10 -61°, 0.071
5: C1-C2-N4-C5 -2°; C2-N4-C5-O6 -3°; N4-C5-N7-C8 -169°; C5-N7-C8-C9 83°; N7-C8-C9-O10 58°, 0.091